## Enthalpies of homolysis of COCCCCN (computed, gas phase, 298.15 K, from a machine-learned potential, ±1.8 kJ/mol)

bond  radicals formed                     enthalpy of homolysis (kJ/mol)
C-O   [CH3] (methyl radical) + NCCCC[O]   348.6
C-O   C[O] (methoxy radical) + [CH2]CCCN  360.0
C-C   [CH2]OC + [CH2]CCN                  361.4
C-C   [CH2]COC + [CH2]CN                  376.4
C-C   [CH2]CCOC + [CH2]N                  342.9
C-N   [CH2]CCCOC + [NH2] (amino radical)  356.9
C-H   [CH2]OCCCCN + [H] (hydrogen atom)   401.2
C-H   CO[CH]CCCN + [H] (hydrogen atom)    396.0
C-H   COC[CH]CCN + [H] (hydrogen atom)    414.6
C-H   COCC[CH]CN + [H] (hydrogen atom)    412.8
C-H   COCCC[CH]N + [H] (hydrogen atom)    381.1
N-H   COCCCC[NH] + [H] (hydrogen atom)    413.9